# Conformers, calculated (isolated molecules, atoms numbered as in the SMILES, hydrogens last, ±0.4 kJ/mol)

## NC(=O)CCCCCO

{"conformer": "1", "shape": "H10-N1-C2-O3 179°; N1-C2-C4-C5 83°; C2-C4-C5-C6 47°; C4-C5-C6-C7 59°; C5-C6-C7-C8 -159°; hydrogen bond O9-H···O3 2.09 Å", "delta_e_kj_per_mol": 0.00}
{"conformer": "2", "shape": "H10-N1-C2-O3 10°; N1-C2-C4-C5 100°; C2-C4-C5-C6 -68°; C4-C5-C6-C7 -70°; C5-C6-C7-C8 150°; hydrogen bond N1-H···O9 2.16 Å", "delta_e_kj_per_mol": 0.50}
{"conformer": "3", "shape": "H10-N1-C2-O3 -7°; N1-C2-C4-C5 149°; C2-C4-C5-C6 -68°; C4-C5-C6-C7 177°; C5-C6-C7-C8 180°", "delta_e_kj_per_mol": 3.72}
{"conformer": "4", "shape": "H10-N1-C2-O3 9°; N1-C2-C4-C5 73°; C2-C4-C5-C6 -165°; C4-C5-C6-C7 65°; C5-C6-C7-C8 52°; hydrogen bond N1-H···O9 2.15 Å", "delta_e_kj_per_mol": 4.26}
{"conformer": "5", "shape": "H10-N1-C2-O3 174°; N1-C2-C4-C5 -153°; C2-C4-C5-C6 68°; C4-C5-C6-C7 -177°; C5-C6-C7-C8 180°", "delta_e_kj_per_mol": 4.86}

## NC(=O)CCCCCl

{"conformer": "1", "shape": "H9-N1-C2-O3 8°; N1-C2-C4-C5 -159°; C2-C4-C5-C6 67°; C4-C5-C6-C7 -178°; C5-C6-C7-Cl8 -65°", "delta_e_kj_per_mol": 0.00}
{"conformer": "2", "shape": "H9-N1-C2-O3 173°; N1-C2-C4-C5 -85°; C2-C4-C5-C6 -54°; C4-C5-C6-C7 -54°; C5-C6-C7-Cl8 -58°", "delta_e_kj_per_mol": 0.82}
{"conformer": "3", "shape": "H9-N1-C2-O3 -164°; N1-C2-C4-C5 -120°; C2-C4-C5-C6 62°; C4-C5-C6-C7 76°; C5-C6-C7-Cl8 -76°", "delta_e_kj_per_mol": 4.43}
{"conformer": "4", "shape": "H9-N1-C2-O3 6°; N1-C2-C4-C5 -179°; C2-C4-C5-C6 -180°; C4-C5-C6-C7 -180°; C5-C6-C7-Cl8 -180°", "delta_e_kj_per_mol": 4.49}
{"conformer": "5", "shape": "H9-N1-C2-O3 -178°; N1-C2-C4-C5 142°; C2-C4-C5-C6 172°; C4-C5-C6-C7 179°; C5-C6-C7-Cl8 -67°", "delta_e_kj_per_mol": 4.73}

## NC(=O)CCCCF

{"conformer": "1", "shape": "H9-N1-C2-O3 8°; N1-C2-C4-C5 112°; C2-C4-C5-C6 -62°; C4-C5-C6-C7 -66°; C5-C6-C7-F8 72°", "delta_e_kj_per_mol": 0.00}
{"conformer": "2", "shape": "H9-N1-C2-O3 -172°; N1-C2-C4-C5 158°; C2-C4-C5-C6 -67°; C4-C5-C6-C7 180°; C5-C6-C7-F8 63°", "delta_e_kj_per_mol": 1.55}
{"conformer": "3", "shape": "H9-N1-C2-O3 -161°; N1-C2-C4-C5 -160°; C2-C4-C5-C6 82°; C4-C5-C6-C7 -58°; C5-C6-C7-F8 73°", "delta_e_kj_per_mol": 3.05}
{"conformer": "4", "shape": "H9-N1-C2-O3 5°; N1-C2-C4-C5 -84°; C2-C4-C5-C6 -54°; C4-C5-C6-C7 -57°; C5-C6-C7-F8 -56°", "delta_e_kj_per_mol": 4.28}
{"conformer": "5", "shape": "H9-N1-C2-O3 176°; N1-C2-C4-C5 -153°; C2-C4-C5-C6 69°; C4-C5-C6-C7 -177°; C5-C6-C7-F8 -178°", "delta_e_kj_per_mol": 4.56}

## NC(=O)CCCOC(F)(F)F

{"conformer": "1", "shape": "H12-N1-C2-O3 0°; N1-C2-C4-C5 -160°; C2-C4-C5-C6 67°; C4-C5-C6-O7 63°; C5-C6-O7-C8 -178°", "delta_e_kj_per_mol": 0.00}
{"conformer": "2", "shape": "H12-N1-C2-O3 175°; N1-C2-C4-C5 160°; C2-C4-C5-C6 -67°; C4-C5-C6-O7 -59°; C5-C6-O7-C8 -103°", "delta_e_kj_per_mol": 3.34}
{"conformer": "3", "shape": "H12-N1-C2-O3 -180°; N1-C2-C4-C5 -158°; C2-C4-C5-C6 -176°; C4-C5-C6-O7 -63°; C5-C6-O7-C8 177°", "delta_e_kj_per_mol": 4.26}
{"conformer": "4", "shape": "H12-N1-C2-O3 164°; N1-C2-C4-C5 137°; C2-C4-C5-C6 -85°; C4-C5-C6-O7 56°; C5-C6-O7-C8 -171°", "delta_e_kj_per_mol": 8.36}
{"conformer": "5", "shape": "H12-N1-C2-O3 6°; N1-C2-C4-C5 -180°; C2-C4-C5-C6 180°; C4-C5-C6-O7 180°; C5-C6-O7-C8 -180°", "delta_e_kj_per_mol": 9.70}

## NC(=O)CCCS

{"conformer": "1", "shape": "H8-N1-C2-O3 -4°; N1-C2-C4-C5 92°; C2-C4-C5-C6 55°; C4-C5-C6-S7 58°; C5-C6-S7-H16 -79°", "delta_e_kj_per_mol": 0.00}
{"conformer": "2", "shape": "H8-N1-C2-O3 165°; N1-C2-C4-C5 105°; C2-C4-C5-C6 -58°; C4-C5-C6-S7 -59°; C5-C6-S7-H16 180°", "delta_e_kj_per_mol": 0.09}
{"conformer": "3", "shape": "H8-N1-C2-O3 9°; N1-C2-C4-C5 -152°; C2-C4-C5-C6 61°; C4-C5-C6-S7 60°; C5-C6-S7-H16 -82°", "delta_e_kj_per_mol": 0.32}
{"conformer": "4", "shape": "H8-N1-C2-O3 8°; N1-C2-C4-C5 -160°; C2-C4-C5-C6 69°; C4-C5-C6-S7 -179°; C5-C6-S7-H16 66°", "delta_e_kj_per_mol": 1.46}
{"conformer": "5", "shape": "H8-N1-C2-O3 170°; N1-C2-C4-C5 178°; C2-C4-C5-C6 -180°; C4-C5-C6-S7 63°; C5-C6-S7-H16 64°", "delta_e_kj_per_mol": 2.77}

## NC(=O)CCC[N+](=O)[O-]

{"conformer": "1", "shape": "H10-N1-C2-O3 162°; N1-C2-C4-C5 116°; C2-C4-C5-C6 -64°; C4-C5-C6-N7 -62°; C5-C6-N7-O8 96°", "delta_e_kj_per_mol": 0.00}
{"conformer": "2", "shape": "H10-N1-C2-O3 164°; N1-C2-C4-C5 154°; C2-C4-C5-C6 -62°; C4-C5-C6-N7 -58°; C5-C6-N7-O8 97°", "delta_e_kj_per_mol": 0.02}
{"conformer": "3", "shape": "H10-N1-C2-O3 0°; N1-C2-C4-C5 153°; C2-C4-C5-C6 172°; C4-C5-C6-N7 59°; C5-C6-N7-O8 64°", "delta_e_kj_per_mol": 6.48}